## Geometry and vibrations, calculated (gas phase, Å, at the energy minimum)

### NC(=O)c1ccc(C(=O)O)cc1, C8H7NO3

Vibrational wavenumbers, cm⁻¹: 49, 70, 77, 149, 224, 254, 289, 367, 413, 422, 464, 500, 524, 555, 600, 630, 641, 699, 712, 744, 807, 814, 866, 891, 995, 1009, 1038, 1094, 1113, 1129, 1148, 1195, 1221, 1330, 1337, 1382, 1397, 1435, 1548, 1619, 1629, 1663, 1760, 1800, 3190, 3210, 3214, 3225, 3601, 3734, 3778
Zero-point energy: 3.878 eV
Entropy at 298.15 K (vibrations below 60 cm^-1 counted as 60): 423.8 J/(mol K)
Rotational constants (GHz): 2.921, 0.465, 0.404

19
NC(=O)c1ccc(C(=O)O)cc1 C8H7NO3
H 2.2814 1.1913 0.5634
C 1.3601 0.6660 0.3637
H -3.1610 0.1288 -1.3939
H 0.2203 -2.4859 -0.1267
C 1.3721 -0.7211 0.2181
O 3.7068 -0.7490 0.5728
C -1.0209 0.6757 -0.0151
O -2.3574 2.6017 0.3584
C -2.2750 1.4888 -0.1235
C 0.1636 1.3587 0.2531
C 2.6229 -1.5127 0.3309
H 0.1232 2.4313 0.3739
O 2.6870 -2.7107 0.2202
H 4.4533 -1.3586 0.6248
C 0.1882 -1.4102 -0.0342
C -1.0050 -0.7130 -0.1526
H -4.1163 1.4826 -0.9468
N -3.3203 0.8963 -0.7696
H -1.9229 -1.2599 -0.3169

### CC(C)([C@@H]1NCC[C@@H]1C(N)=O)C(F)(F)F, C9H15F3N2O

Vibrational wavenumbers, cm⁻¹: 44, 72, 88, 97, 129, 164, 185, 232, 259, 265, 276, 285, 315, 330, 334, 352, 400, 448, 502, 527, 549, 583, 592, 631, 660, 681, 738, 768, 794, 811, 845, 896, 914, 944, 961, 973, 1032, 1037, 1043, 1068, 1096, 1139, 1148, 1159, 1170, 1202, 1218, 1234, 1254, 1269, 1278, 1297, 1324, 1335, 1357, 1369, 1397, 1415, 1421, 1437, 1452, 1498, 1501, 1510, 1525, 1526, 1536, 1624, 1755, 2953, 3015, 3049, 3063, 3082, 3089, 3126, 3130, 3136, 3140, 3142, 3157, 3502, 3562, 3670
Zero-point energy: 6.762 eV
Entropy at 298.15 K (vibrations below 60 cm^-1 counted as 60): 498.2 J/(mol K)
Rotational constants (GHz): 0.983, 0.461, 0.395

30
CC(C)([C@@H]1NCC[C@@H]1C(N)=O)C(F)(F)F C9H15F3N2O
F 1.2607 -0.4359 2.9224
C 0.6332 -0.1036 0.1823
C -0.4520 -0.2067 1.2747
C 1.9450 1.0613 -1.3418
H 0.4522 -1.9088 -1.0339
H 1.9189 1.8955 -2.0409
F -0.6852 0.1506 3.6161
N 0.9373 1.2512 -0.2868
H -2.1068 0.9353 -2.5032
H -2.3358 0.6336 1.8997
H 1.5320 -0.5811 0.6011
H -0.6487 1.4368 -1.7133
H -1.4382 1.6728 0.7834
C 0.1657 0.2627 2.5910
N -1.1705 0.7232 -2.2040
C 0.3912 -0.8312 -1.1536
H 1.2808 1.8422 0.4568
H -1.3577 -2.0224 0.5516
H -1.5233 -1.7901 2.2930
H 1.2697 -0.1583 -3.0424
C 1.5580 -0.2803 -2.0018
H 2.3944 -0.9747 -1.9658
C -1.6973 0.6434 1.0182
C -0.9592 -0.5609 -1.7981
O -1.7693 -1.4535 -1.9805
H -2.2691 0.2273 0.1936
H 2.9557 0.9964 -0.9291
F 0.5392 1.5563 2.5448
H 0.0264 -2.3047 1.6186
C -0.8472 -1.6764 1.4478

### CC(C)([C@@H]1NCC[C@H]1C(N)=O)C(F)(F)F, C9H15F3N2O

Vibrational wavenumbers, cm⁻¹: 38, 59, 79, 102, 147, 166, 195, 230, 243, 257, 279, 288, 312, 322, 338, 346, 401, 421, 437, 488, 558, 566, 588, 592, 631, 664, 679, 744, 778, 822, 874, 907, 914, 961, 967, 974, 985, 1014, 1025, 1069, 1102, 1119, 1132, 1148, 1163, 1188, 1201, 1225, 1239, 1272, 1289, 1304, 1336, 1343, 1358, 1365, 1394, 1402, 1424, 1434, 1472, 1495, 1498, 1506, 1516, 1520, 1527, 1635, 1764, 3040, 3050, 3052, 3059, 3080, 3096, 3112, 3122, 3128, 3131, 3142, 3149, 3540, 3594, 3728
Zero-point energy: 6.748 eV
Entropy at 298.15 K (vibrations below 60 cm^-1 counted as 60): 501.7 J/(mol K)
Rotational constants (GHz): 0.795, 0.580, 0.423

30
CC(C)([C@@H]1NCC[C@H]1C(N)=O)C(F)(F)F C9H15F3N2O
C -1.0232 -0.6435 -0.6398
C 1.2035 2.1056 -0.0264
N 1.1771 -1.4978 0.0859
F -1.1680 1.2977 -2.0046
H -0.4516 3.1296 0.6110
C -1.0769 -1.6349 -1.8051
N 0.4798 3.2228 0.2517
H 0.7591 -1.5063 2.1403
F -2.0295 1.4494 -0.0364
H 2.4363 -1.8647 1.7324
O 2.1891 2.1250 -0.7401
H 0.6916 4.0419 -0.2909
C 0.4662 -0.2932 -0.3869
H -0.1332 1.0184 1.2694
H -2.0949 -1.9738 -1.9838
H -2.7303 -1.4982 0.3772
H 1.8580 0.6641 2.5399
C -1.6878 -1.2632 0.5867
H -0.4574 -2.4911 -1.5509
H -0.6939 -1.1855 -2.7211
H 2.0133 -1.6061 -0.4711
C 0.7459 0.8292 0.6563
C -1.8039 0.5946 -1.0578
H 0.8950 0.0125 -1.3410
H -1.6561 -0.6043 1.4526
C 1.8639 0.2502 1.5325
F -3.0120 0.2865 -1.5443
H 2.8248 0.4663 1.0651
H -1.1665 -2.1869 0.8278
C 1.5815 -1.2442 1.4714

### C=CCC(=O)/C=C\COC(C)=O, C9H12O3

Vibrational wavenumbers, cm⁻¹: 13, 45, 55, 66, 72, 87, 103, 131, 217, 290, 304, 336, 352, 402, 438, 526, 556, 601, 616, 668, 701, 769, 858, 895, 933, 942, 960, 976, 1002, 1016, 1049, 1058, 1074, 1088, 1095, 1147, 1237, 1240, 1272, 1299, 1322, 1347, 1375, 1413, 1441, 1448, 1459, 1472, 1481, 1488, 1668, 1700, 1744, 1800, 3010, 3067, 3068, 3093, 3142, 3144, 3149, 3168, 3180, 3182, 3187, 3239
Zero-point energy: 5.287 eV
Entropy at 298.15 K (vibrations below 60 cm^-1 counted as 60): 493.7 J/(mol K)
Rotational constants (GHz): 3.238, 0.308, 0.308

24
C=CCC(=O)/C=C\COC(C)=O C9H12O3
O -0.7159 -2.4301 1.5554
C 1.4459 2.4089 -1.0756
C 1.8437 3.1346 -3.4246
C -2.0608 -2.4720 1.4917
O -2.7128 -1.7363 0.7964
H 2.0874 2.8339 -0.2948
H -2.2322 -4.5103 2.0674
C -0.0973 -1.4696 0.6838
H 0.0244 1.9889 1.1467
C 1.0129 1.0452 -0.5758
C -2.6079 -3.5411 2.3886
H 1.0240 3.8396 -3.3748
C 2.1607 2.3661 -2.3852
C 0.2195 1.0368 0.6708
H -0.8487 -0.0047 2.1302
H -3.6908 -3.5283 2.3463
H -2.2671 -3.3770 3.4085
H 0.9502 -1.7521 0.6457
C -0.2707 -0.0830 1.2177
H -0.5107 -1.5562 -0.3184
H 2.3926 3.0764 -4.3527
H 0.5675 3.0568 -1.1262
O 1.3125 0.0176 -1.1552
H 2.9736 1.6561 -2.4659

### CCC[C@@H](N)Cc1ccccc1, C11H17N

Vibrational wavenumbers, cm⁻¹: 43, 46, 69, 93, 121, 160, 246, 251, 289, 304, 346, 361, 412, 453, 486, 533, 604, 629, 713, 749, 763, 825, 845, 861, 879, 892, 919, 936, 986, 990, 1005, 1017, 1020, 1050, 1067, 1087, 1110, 1127, 1171, 1174, 1198, 1209, 1234, 1266, 1271, 1297, 1329, 1335, 1341, 1362, 1392, 1398, 1417, 1431, 1476, 1484, 1490, 1500, 1508, 1515, 1532, 1631, 1653, 1659, 2940, 3015, 3023, 3035, 3038, 3054, 3074, 3091, 3109, 3115, 3167, 3175, 3186, 3195, 3207, 3498, 3583
Zero-point energy: 7.071 eV
Entropy at 298.15 K (vibrations below 60 cm^-1 counted as 60): 461.8 J/(mol K)
Rotational constants (GHz): 2.819, 0.369, 0.355

29
CCC[C@@H](N)Cc1ccccc1 C11H17N
C -0.0669 0.4479 0.4758
H -1.6879 3.2465 3.2080
H -0.5719 4.2005 2.2365
H -1.8207 -0.2218 -0.5479
H -0.8552 0.9478 -1.4521
C -0.1237 -1.0560 -1.5474
H -0.1238 3.7152 3.8703
C -0.8010 0.0662 -0.8100
H 0.9566 0.7439 0.1983
C 1.6982 -1.8488 -2.9365
H 1.7293 -3.9580 -3.3484
H -0.0746 1.3333 3.1705
H 0.4864 -0.5142 2.1964
H -1.7684 1.3735 1.3803
C -0.6351 3.3918 2.9648
H -0.3198 -4.4136 -2.0385
C 1.0332 -0.8134 -2.2914
C 0.0642 -3.4057 -2.1108
H 2.5906 -1.6400 -3.5098
C -0.7345 1.6399 1.1445
H 0.3319 -1.5045 0.9212
N -0.0800 -0.7009 1.3800
H 1.4122 0.1983 -2.3677
H -1.4939 -2.5665 -0.8927
C 1.2151 -3.1508 -2.8466
C -0.0269 2.1128 2.4073
C -0.5988 -2.3645 -1.4665
H 1.0318 2.2762 2.1864
H -0.7664 2.4647 0.4262

### CC(C)N1[C@@H](C)CCS[C@@]1(F)C(=O)CN, C10H19FN2OS

Vibrational wavenumbers, cm⁻¹: 20, 57, 81, 87, 101, 132, 148, 180, 192, 196, 221, 230, 240, 259, 267, 295, 314, 331, 342, 356, 403, 432, 450, 508, 527, 555, 615, 645, 700, 737, 792, 813, 838, 861, 874, 922, 930, 932, 947, 953, 1000, 1019, 1050, 1065, 1103, 1123, 1146, 1152, 1167, 1192, 1211, 1226, 1238, 1243, 1264, 1316, 1328, 1341, 1358, 1387, 1401, 1412, 1417, 1420, 1430, 1446, 1483, 1484, 1488, 1495, 1497, 1501, 1510, 1515, 1520, 1641, 1786, 2996, 3037, 3038, 3040, 3048, 3052, 3068, 3070, 3071, 3105, 3106, 3113, 3118, 3127, 3133, 3137, 3142, 3517, 3617
Zero-point energy: 7.897 eV
Entropy at 298.15 K (vibrations below 60 cm^-1 counted as 60): 545.7 J/(mol K)
Rotational constants (GHz): 0.693, 0.496, 0.384

34
CC(C)N1[C@@H](C)CCS[C@@]1(F)C(=O)CN C10H19FN2OS
N 3.2601 -2.1803 -2.0333
H 0.3942 1.0135 3.5768
H -2.4051 -1.0591 1.6898
C 1.6229 -1.2506 -0.5050
C -0.4327 1.8034 1.7396
C -1.1971 1.2488 -1.8911
H -1.5308 1.1203 -2.9209
C -1.2180 0.6483 1.1218
H -0.0691 2.4454 0.9387
H -2.6175 -1.0494 -2.2892
H 1.4581 2.1444 2.7346
H 4.2593 -2.1853 -2.1684
H 2.5641 -0.1939 -2.0802
O 1.2059 -2.3646 -0.3098
C -0.9748 -0.1212 -1.2511
S 1.5995 -0.1020 1.8942
H -1.1024 2.3974 2.3644
H -0.2809 1.8338 -1.8915
C -1.7805 -0.3078 2.1685
H -1.9704 1.8126 -1.3682
H 3.0061 -2.9862 -1.4767
H -2.0552 -1.9484 -0.8680
C 0.9620 -0.0457 0.2065
H -0.2310 -0.6486 -1.8518
C 0.7391 1.3408 2.5973
H -0.9805 -0.8275 2.6917
H -2.0601 1.0941 0.5923
H -3.0326 -0.4852 -0.6756
H 3.5721 -0.5181 -0.6934
C 2.8294 -0.9715 -1.3621
F 1.5251 1.1269 -0.4176
H -2.3871 0.2365 2.8943
C -2.2471 -0.9553 -1.2689
N -0.4248 -0.0654 0.1120